Proton affinities of COP(=O)(O)OCCN, computed (isolated molecules, 298.15 K, machine-learned potential, ±0.5 kcal/mol)

| ion formed | atom | proton affinity (kcal/mol) |
| --- | --- | --- |
| COP(=O)(O)OCC[NH3+] | N | 227.5 |